## Bond strengths (calculated, gas phase, 298.15 K, some bonds left out, ±2 kJ/mol)

### C#CCCC(=O)C=CO

bond: radicals formed; bond dissociation enthalpy (kJ/mol)
- C-C: C#C[CH2] + [CH2]C(=O)C=CO; 304.9
- C-C: C#CC[CH2] + O=[C]C=CO; 373.0
- C-H: C#C[CH]CC(=O)C=CO + [H]; 375.7
- C-H: C#CC[CH]C(=O)C=CO + [H]; 386.8
- O-H: C#CCCC(=O)C=C[O] + [H]; 395.8
- C-C: C#CCC[C]=O + [CH]=CO; 451.3
- C-H: C#CCCC(=O)[C]=CO + [H]; 486.8
- C-O: [CH]=CC(=O)CCC#C + [OH]; 500.4
- C-C: [C]#C + [CH2]CC(=O)C=CO; 523.1
- C-H: [C]#CCCC(=O)C=CO + [H]; 557.7

### C=C(C)C(O)=CC(C)=O

- C-C: C=C(C)C(O)=C[C]=O + [CH3]; 372.1
- C-H: [CH2]C(=C)C(O)=CC(C)=O + [H]; 377.5
- O-H: C=C(C)C([O])=CC(C)=O + [H]; 401.2
- C-H: [CH2]C(=O)C=C(O)C(=C)C + [H]; 401.3
- C-C: C=[C]C(O)=CC(C)=O + [CH3]; 406.8
- C-C: [CH]=C(O)C(=C)C + C[C]=O; 455.9
- C-O: C=C(C)[C]=CC(C)=O + [OH]; 468.7
- C-H: [CH]=C(C)C(O)=CC(C)=O + [H]; 472.2
- C-H: C=C(C)C(O)=[C]C(C)=O + [H]; 483.2